**Bond dissociation enthalpies, calculated (isolated molecules, 298.15 K, ±0.5 kcal/mol)**

**CC(C)C(C)CCC(=O)O**

bond: radicals formed, bond dissociation enthalpy (kcal/mol)
C-O: CC(C)C(C)CC[C]=O + [OH] (hydroxyl radical), 109.5
O-H: CC(C)C(C)CCC([O])=O + [H] (hydrogen atom), 109.4
C-H: [CH2]C(C)C(C)CCC(=O)O + [H] (hydrogen atom), 101.3
C-H: [CH2]C(CCC(=O)O)C(C)C + [H] (hydrogen atom), 100.5
C-H: CC(C)C(C)[CH]CC(=O)O + [H] (hydrogen atom), 99.3
C-H: C[C](CCC(=O)O)C(C)C + [H] (hydrogen atom), 96.6
C-H: C[C](C)C(C)CCC(=O)O + [H] (hydrogen atom), 96.1
C-H: CC(C)C(C)C[CH]C(=O)O + [H] (hydrogen atom), 93.3
C-C: [CH2]CC(C)C(C)C + O=[C]O, 93.1
C-C: CC(C)[CH]CCC(=O)O + [CH3] (methyl radical), 87.0
C-C: C[CH]C(C)C + [CH2]CC(=O)O, 86.5
C-C: [CH3] (methyl radical) + C[CH]C(C)CCC(=O)O, 86.4
C-C: [CH2]C(C)C(C)C + [CH2]C(=O)O, 85.4
C-C: C[CH]C (isopropyl radical) + C[CH]CCC(=O)O, 84.4

**CC(C)C(C)CCC(F)(F)F**

C-F: CC(C)C(C)CC[C](F)F + [F] (fluorine atom), 128.0
C-C: [CH2]CC(C)C(C)C + F[C](F)F, 101.8
C-H: CC(C)C(C)C[CH]C(F)(F)F + [H] (hydrogen atom), 101.2
C-H: [CH2]C(C)C(C)CCC(F)(F)F + [H] (hydrogen atom), 101.2
C-H: [CH2]C(CCC(F)(F)F)C(C)C + [H] (hydrogen atom), 100.7
C-H: CC(C)C(C)[CH]CC(F)(F)F + [H] (hydrogen atom), 99.7
C-H: C[C](CCC(F)(F)F)C(C)C + [H] (hydrogen atom), 96.9
C-H: C[C](C)C(C)CCC(F)(F)F + [H] (hydrogen atom), 95.4
C-C: [CH2]C(C)C(C)C + [CH2]C(F)(F)F, 92.4
C-C: C[CH]C(C)C + [CH2]CC(F)(F)F, 87.3
C-C: CC(C)[CH]CCC(F)(F)F + [CH3] (methyl radical), 87.1
C-C: [CH3] (methyl radical) + C[CH]C(C)CCC(F)(F)F, 86.5
C-C: C[CH]C (isopropyl radical) + C[CH]CCC(F)(F)F, 84.5

**CC(C)C(C)CCC(N)=O**

N-H: CC(C)C(C)CCC([NH])=O + [H] (hydrogen atom), 111.9
C-H: [CH2]C(C)C(C)CCC(N)=O + [H] (hydrogen atom), 101.2
C-H: [CH2]C(CCC(N)=O)C(C)C + [H] (hydrogen atom), 100.6
C-N: CC(C)C(C)CC[C]=O + [NH2] (amino radical), 98.5
C-H: CC(C)C(C)[CH]CC(N)=O + [H] (hydrogen atom), 98.4
C-H: C[C](CCC(N)=O)C(C)C + [H] (hydrogen atom), 96.5
C-H: C[C](C)C(C)CCC(N)=O + [H] (hydrogen atom), 95.2
C-H: CC(C)C(C)C[CH]C(N)=O + [H] (hydrogen atom), 93.7
C-C: [CH2]CC(C)C(C)C + N[C]=O, 87.3
C-C: CC(C)[CH]CCC(N)=O + [CH3] (methyl radical), 87.0
C-C: C[CH]C(C)C + [CH2]CC(N)=O, 86.5
C-C: [CH3] (methyl radical) + C[CH]C(C)CCC(N)=O, 86.2
C-C: [CH2]C(C)C(C)C + [CH2]C(N)=O, 85.5
C-C: C[CH]C (isopropyl radical) + C[CH]CCC(N)=O, 84.6

**CC(C)C(C)CCC=O**

C-H: [CH2]C(C)C(C)CCC=O + [H] (hydrogen atom), 100.8
C-H: [CH2]C(CCC=O)C(C)C + [H] (hydrogen atom), 100.4
C-H: CC(C)C(C)[CH]CC=O + [H] (hydrogen atom), 98.3
C-H: C[C](CCC=O)C(C)C + [H] (hydrogen atom), 96.9
C-H: C[C](C)C(C)CCC=O + [H] (hydrogen atom), 95.3
C-H: CC(C)C(C)C[CH]C=O + [H] (hydrogen atom), 89.7
C-H: CC(C)C(C)CC[C]=O + [H] (hydrogen atom), 89.1
C-C: [CH3] (methyl radical) + C[CH]C(C)CCC=O, 87.0
C-C: CC(C)[CH]CCC=O + [CH3] (methyl radical), 86.7
C-C: C[CH]C(C)C + [CH2]CC=O, 86.0
C-C: C[CH]C (isopropyl radical) + C[CH]CCC=O, 84.1
C-C: [CH2]CC(C)C(C)C + [CH]=O (formyl radical), 83.5
C-C: [CH2]C(C)C(C)C + [CH2]C=O, 81.8

**CC(C)C(C)CCCO**

O-H: CC(C)C(C)CCC[O] + [H] (hydrogen atom), 104.2
C-H: [CH2]C(C)C(C)CCCO + [H] (hydrogen atom), 101.3
C-H: [CH2]C(CCCO)C(C)C + [H] (hydrogen atom), 100.5
C-H: CC(C)C(C)C[CH]CO + [H] (hydrogen atom), 98.3
C-H: CC(C)C(C)[CH]CCO + [H] (hydrogen atom), 97.6
C-H: C[C](CCCO)C(C)C + [H] (hydrogen atom), 96.2
C-H: C[C](C)C(C)CCCO + [H] (hydrogen atom), 95.5
C-H: CC(C)C(C)CC[CH]O + [H] (hydrogen atom), 94.6
C-O: [CH2]CCC(C)C(C)C + [OH] (hydroxyl radical), 93.7
C-C: [CH2]C(C)C(C)C + [CH2]CO, 88.0
C-C: [CH3] (methyl radical) + C[CH]C(C)CCCO, 86.9
C-C: CC(C)[CH]CCCO + [CH3] (methyl radical), 86.5
C-C: C[CH]C(C)C + [CH2]CCO, 85.8
C-C: [CH2]CC(C)C(C)C + [CH2]O, 85.7
C-C: C[CH]C (isopropyl radical) + C[CH]CCCO, 83.8

**CC(C)C(C)CCCl**

C-H: [CH2]C(C)C(C)CCCl + [H] (hydrogen atom), 101.2
C-H: [CH2]C(CCCl)C(C)C + [H] (hydrogen atom), 101.1
C-H: CC(C)C(C)[CH]CCl + [H] (hydrogen atom), 97.4
C-H: CC(C)C(C)C[CH]Cl + [H] (hydrogen atom), 97.0
C-H: C[C](CCCl)C(C)C + [H] (hydrogen atom), 96.6
C-H: C[C](C)C(C)CCCl + [H] (hydrogen atom), 95.6
C-C: [CH2]C(C)C(C)C + [CH2]Cl, 88.1
C-C: [CH3] (methyl radical) + C[CH]C(C)CCCl, 87.2
C-C: CC(C)[CH]CCCl + [CH3] (methyl radical), 87.1
C-C: C[CH]C(C)C + [CH2]CCl, 86.4
C-Cl: [CH2]CC(C)C(C)C + [Cl] (chlorine atom), 85.2
C-C: C[CH]C (isopropyl radical) + C[CH]CCCl, 84.8

**CC(C)C(C)CCS(C)(=O)=O**

C-H: [CH2]S(=O)(=O)CCC(C)C(C)C + [H] (hydrogen atom), 104.4
C-H: [CH2]C(C)C(C)CCS(C)(=O)=O + [H] (hydrogen atom), 101.3
C-H: [CH2]C(CCS(C)(=O)=O)C(C)C + [H] (hydrogen atom), 100.7
C-H: CC(C)C(C)C[CH]S(C)(=O)=O + [H] (hydrogen atom), 99.3
C-H: CC(C)C(C)[CH]CS(C)(=O)=O + [H] (hydrogen atom), 96.8
C-H: C[C](CCS(C)(=O)=O)C(C)C + [H] (hydrogen atom), 96.7
C-H: C[C](C)C(C)CCS(C)(=O)=O + [H] (hydrogen atom), 95.2
C-C: [CH2]C(C)C(C)C + [CH2]S(C)(=O)=O, 92.3
C-C: CC(C)[CH]CCS(C)(=O)=O + [CH3] (methyl radical), 87.6
C-C: [CH3] (methyl radical) + C[CH]C(C)CCS(C)(=O)=O, 86.7
C-C: C[CH]C(C)C + [CH2]CS(C)(=O)=O, 85.9
C-C: C[CH]C (isopropyl radical) + C[CH]CCS(C)(=O)=O, 85.0
C-S: [CH2]CC(C)C(C)C + C[S](=O)=O, 72.5
C-S: CC(C)C(C)CC[S](=O)=O + [CH3] (methyl radical), 71.3

**CC(C)C(C)CC[N+](=O)[O-]**

C-H: [CH2]C(C)C(C)CC[N+](=O)[O-] + [H] (hydrogen atom), 101.0
C-H: [CH2]C(CC[N+](=O)[O-])C(C)C + [H] (hydrogen atom), 100.9
C-H: CC(C)C(C)[CH]C[N+](=O)[O-] + [H] (hydrogen atom), 98.9
C-H: C[C](CC[N+](=O)[O-])C(C)C + [H] (hydrogen atom), 97.0
C-H: CC(C)C(C)C[CH][N+](=O)[O-] + [H] (hydrogen atom), 96.0
C-H: C[C](C)C(C)CC[N+](=O)[O-] + [H] (hydrogen atom), 95.4
C-C: [CH2]C(C)C(C)C + [CH2][N+](=O)[O-], 90.6
C-C: C[CH]C(C)C + [CH2]C[N+](=O)[O-], 88.4
C-C: CC(C)[CH]CC[N+](=O)[O-] + [CH3] (methyl radical), 87.6
C-C: [CH3] (methyl radical) + C[CH]C(C)CC[N+](=O)[O-], 86.4
C-C: C[CH]C (isopropyl radical) + C[CH]CC[N+](=O)[O-], 85.0
C-N: [CH2]CC(C)C(C)C + O=[N+][O-], 62.7